**Reaction enthalpies from bond strengths, computed (gas phase, 298.15 K, bond dissociation enthalpies in kJ/mol, ±3 kJ/mol)**

C=CCNC=CCc1ccccc1 + ClCl → Cl + C=CCNC=CCc1cccc(Cl)c1; broken H-C in C=CCNC=CCc1ccccc1 469.9, Cl-Cl in ClCl 242.0; formed H-Cl in Cl 431.1, C-Cl in C=CCNC=CCc1cccc(Cl)c1 401.4; ΔH 711.9 - 832.5 = -120.6 kJ/mol